**Reaction enthalpies from bond strengths (computed, gas phase, 298.15 K, bond dissociation enthalpies in kcal/mol, from a machine-learned potential, ±0.5 kcal/mol)**

C=CC=CC(=O)C(N)=O + Br -> C=CC=CBr + NC(=O)C=O: ΔH 16.0 kcal/mol
  broken: C-C in C=CC=CC(=O)C(N)=O 103.1, Br-H in Br 87.2
  formed: C-Br in C=CC=CBr 81.2, C-H in NC(=O)C=O 93.1

C=CC=CC(=O)C1CO1 + CCl -> C=CC=CC(C)=O + ClC1CO1: ΔH -1.2 kcal/mol
  broken: C-C in C=CC=CC(=O)C1CO1 88.6, C-Cl in CCl 83.6
  formed: C-C in C=CC=CC(C)=O 84.2, C-Cl in ClC1CO1 89.2

C=CC=CC(=O)C=C + CCl -> C=CC(C)=O + C=CC=CCl: ΔH 0.1 kcal/mol
  broken: C-C in C=CC=CC(=O)C=C 96.9, C-Cl in CCl 83.6
  formed: C-C in C=CC(C)=O 84.5, C-Cl in C=CC=CCl 95.9

C=CC=CC(=O)C=O + Cl -> C=CC=CCl + O=CC=O: ΔH 17.0 kcal/mol
  broken: C-C in C=CC=CC(=O)C=O 97.5, Cl-H in Cl 103.0
  formed: C-Cl in C=CC=CCl 95.9, C-H in O=CC=O 87.6

C=CC=CC(=O)CC#N + [H][H] -> CC#N + C=CC=CC=O: ΔH -8.2 kcal/mol
  broken: C-C in C=CC=CC(=O)CC#N 74.4, H-H in [H][H] 104.1
  formed: C-H in CC#N 96.3, C-H in C=CC=CC=O 90.4

C=CC=CC(=O)Cl + N -> C=CN + C=CC(=O)Cl: ΔH 11.2 kcal/mol
  broken: C-C in C=CC=CC(=O)Cl 118.2, N-H in N 107.2
  formed: C-N in C=CN 102.1, C-H in C=CC(=O)Cl 112.1

C=CC=CC(=O)S(C)=O + CCl -> C + C=CC=C(Cl)C(=O)S(C)=O: ΔH -2.6 kcal/mol
  broken: H-C in C=CC=CC(=O)S(C)=O 109.6, C-Cl in CCl 83.6
  formed: H-C in C 104.7, C-Cl in C=CC=C(Cl)C(=O)S(C)=O 91.1